Isomers (calculated, gas phase, 298.15 K)

C9H13NOS (±0.01 eV)

isomer: relative enthalpy (eV)
CC/N=C(\Cc1cccs1)OC: 0.000
CC/N=C(/Cc1cccs1)OC: 0.187

C16H12ClN5O2 (±0.04 eV)

CC(=O)Nc1cc2c(NC(=O)c3ccccn3)nncc2cc1Cl: 0.000
C#C[C@@H](C)Oc1cnc(C#Cc2cc(NC(C)=O)ncn2)nc1Cl: 3.795

C9H17NO2 (±0.01 eV)

CC(C)(C)[C@@H]1C[C@H](CN)C(=O)O1: 0.000
CC(C)(C)[C@@H]1C[C@@H](CN)C(=O)O1: 0.038

C6H5N3O (±0.02 eV)

CC(=O)c1nc(C#N)c[nH]1: 0.000
CC(=O)c1c[nH]c(C#N)n1: 0.204
C#Cc1c[nH]c(C(N)=O)n1: 0.778
COc1cnc(C#N)cn1: 0.840
C#Cc1nc(C(N)=O)c[nH]1: 0.876
C#Cc1cc(C(N)=O)n[nH]1: 1.418

C2H6N2O2S (±0.014 eV)

C[S@@](=O)NC(N)=O: 0.000
N[C@@H](CS)[N+](=O)[O-]: 2.583
NCSC[N+](=O)[O-]: 2.992
CONC(=S)NO: 3.423

C7H13BF4N2O2 (±0.011 eV)

CN[C@@H]1C[C@@H](B(O)OC(F)F)[C@H](C(F)F)N1: 0.000
CN[C@@H]1C[C@H](B(O)OC(F)F)[C@@H](C(F)F)N1: 0.012
CN[C@@H]1C[C@H](B(O)OC(F)F)[C@H](C(F)F)N1: 0.061
CN[C@@H]1C[C@@H](B(O)OC(F)F)[C@@H](C(F)F)N1: 0.124

C11H12ClNO2 (±0.03 eV)

CC(=O)CC(=O)NCc1ccc(Cl)cc1: 0.000
CN(Cc1ccc(Cl)cc1)C(=O)CC=O: 0.668
O=C(Cc1ccc(Cl)cc1)NC[C@@H]1CO1: 1.241

C11H11N3O4 (±0.03 eV)

CC(=O)N[C@@H](O)c1ccc2c(C(=O)O)[nH]nc2c1: 0.000
O=C(O[C@@H]1CCCOC1)c1nc2cncnc2o1: 1.416
N#COC(=O)N1CC[C@@H]2O[C@@](C#N)(C=O)C[C@@H]2C1: 2.325
CN(C)c1cccc(Oc2ncno2)c1C(=O)O: 2.338
NC[C@@H]1C(=O)NC(=O)[C@H]1c1ccc([N+](=O)[O-])cc1: 2.427
N#C[C@@](N)(CC(=O)O)Cc1ccc([N+](=O)[O-])cc1: 3.009
CC(=O)N[C@@H]1C(=O)N[C@@H]1c1ccc([N+](=O)[O-])cc1: 3.181
C=C[C@@H](N/C=C/c1ccc([N+](=O)[O-])cc1)[N+](=O)[O-]: 7.151